Enthalpies of isomers (computed, gas phase, 298.15 K)

C12H15N3O4 (±0.3 kcal/mol):

isomer                                             enthalpy above the lowest of these (kcal/mol)
CC(=O)N[C@@H]1C[C@@H]([N+](=O)[O-])Cc2ccc(NO)cc21  0.5
CC(=O)N[C@@H]1C[C@H]([N+](=O)[O-])Cc2ccc(NO)cc21   0.0

C14H20OSi (±0.3 kcal/mol):

isomer                            enthalpy above the lowest of these (kcal/mol)
COc1ccc(/C=C/C=C/[Si](C)(C)C)cc1  0.0
COc1ccc(/C=C\C=C\[Si](C)(C)C)cc1  2.5
COc1ccc(/C=C\C=C/[Si](C)(C)C)cc1  4.5
COc1ccc(/C=C/C=C\[Si](C)(C)C)cc1  1.5

C12H13FO (±0.2 kcal/mol):

isomer                     enthalpy above the lowest of these (kcal/mol)
OC/C(=C/c1ccc(F)cc1)C1CC1  0.6
OC/C(=C\c1ccc(F)cc1)C1CC1  0.0

C11H14N6O3S (±0.3 kcal/mol):

isomer                                   enthalpy above the lowest of these (kcal/mol)
Cc1cc(NO/C=N/O[C@@H](NO)c2ncncn2)c(C)s1  0.0
Cc1cc(NO/C=N\O[C@@H](NO)c2ncncn2)c(C)s1  0.6

C5H8N2OSi (±0.4 kcal/mol):

isomer                         enthalpy above the lowest of these (kcal/mol)
CC(=O)c1cc([SiH3])[nH]n1       26.4
N#CCCO[SiH2]CC#N               0.0
N#CC[C@@H]1C(=O)N[C@H]1[SiH3]  33.8
CC(=O)c1cc([SiH3])n[nH]1       26.6
N#CC[C@@H]1NC(=O)[C@H]1[SiH3]  29.0
OCc1nccc([SiH3])n1             26.2
N#CC[C@@](O)(C#N)C[SiH3]       33.9
N#CC/C=N/C(=O)C[SiH3]          33.1

C11H12 (±0.5 kcal/mol):

isomer                        enthalpy above the lowest of these (kcal/mol)
C#CC/C=C(\C#CC)C1CC1          76.1
C#CC/C(=C\C#CC)C1CC1          74.7
C=C(c1ccccc1)C1CC1            0.0
CC#C/C=C\[C@@H]1C[C@@H]1C#CC  70.4
C#CC/C=C/[C@@H]1C[C@H]1CC#C   82.9
C=C[C@@H]1C[C@H]1c1ccccc1     0.6